## Heats of reaction, calculated (isolated molecules, 298.15 K, from a machine-learned potential, ±0.8 kcal/mol)

reaction	type	heat of reaction (kcal/mol)	ΔG (kcal/mol)
O=[N+]([O-])c1nc2ccc(F)cc2[nH]1 + chlorine (ClCl) ⇌ O=[N+]([O-])c1nc2ccc(F)c(Cl)c2[nH]1 + hydrogen chloride (Cl)	chlorination of the aromatic ring	-26.1	-25.7
O=[N+]([O-])c1nc2ccc(F)cc2[nH]1 + 3 hydrogen ([H][H]) ⇌ Nc1nc2ccc(F)cc2[nH]1 + 2 water (O)	reduction of the nitro group with hydrogen	-118.9	-115.7
O=[N+]([O-])c1nc2ccc(F)cc2[nH]1 + nitric acid (O[N+](=O)[O-]) ⇌ O=[N+]([O-])c1nc2ccc(F)c([N+](=O)[O-])c2[nH]1 + water (O)	nitration of the aromatic ring with nitric acid	-23.6	-22.1
O=[N+]([O-])c1nc2ccc(F)cc2[nH]1 + nitric acid (O[N+](=O)[O-]) ⇌ O=[N+]([O-])c1nc2c([N+](=O)[O-])cc(F)cc2[nH]1 + water (O)	nitration of the aromatic ring with nitric acid	-22.0	-20.7
O=[N+]([O-])c1nc2ccc(F)cc2[nH]1 + chlorine (ClCl) ⇌ O=[N+]([O-])c1nc2c(Cl)cc(F)cc2[nH]1 + hydrogen chloride (Cl)	chlorination of the aromatic ring	-26.6	-26.2
O=[N+]([O-])c1nc2ccc(O)cc2[nH]1 + chlorine (ClCl) ⇌ O=[N+]([O-])c1nc2c(Cl)cc(O)cc2[nH]1 + hydrogen chloride (Cl)	chlorination of the aromatic ring	-27.1	-26.6
O=[N+]([O-])c1nc2ccc(O)cc2[nH]1 + nitric acid (O[N+](=O)[O-]) ⇌ O=[N+]([O-])c1nc2cc([N+](=O)[O-])c(O)cc2[nH]1 + water (O)	nitration of the aromatic ring with nitric acid	-31.6	-29.7
O=[N+]([O-])c1nc2ccc(O)cc2[nH]1 + chlorine (ClCl) ⇌ O=[N+]([O-])c1nc2ccc(O)c(Cl)c2[nH]1 + hydrogen chloride (Cl)	chlorination of the aromatic ring	-29.4	-28.7
O=[N+]([O-])c1nc2ccc(O)cc2[nH]1 + 3 hydrogen ([H][H]) ⇌ Nc1nc2ccc(O)cc2[nH]1 + 2 water (O)	reduction of the nitro group with hydrogen	-117.7	-114.6
O=[N+]([O-])c1nc2ccc(O)cc2[nH]1 + nitric acid (O[N+](=O)[O-]) ⇌ O=[N+]([O-])c1nc2ccc(O)c([N+](=O)[O-])c2[nH]1 + water (O)	nitration of the aromatic ring with nitric acid	-34.3	-32.0
O=[N+]([O-])c1nc2ccccc2[nH]1 + 3 hydrogen ([H][H]) ⇌ Nc1nc2ccccc2[nH]1 + 2 water (O)	reduction of the nitro group with hydrogen	-118.5	-115.4
O=[N+]([O-])c1nc2ccccc2[nH]1 + nitric acid (O[N+](=O)[O-]) ⇌ O=[N+]([O-])c1nc2c([N+](=O)[O-])cccc2[nH]1 + water (O)	nitration of the aromatic ring with nitric acid	-23.4	-22.1
O=[N+]([O-])c1nc2ccccc2[nH]1 + chlorine (ClCl) ⇌ O=[N+]([O-])c1nc2cccc(Cl)c2[nH]1 + hydrogen chloride (Cl)	chlorination of the aromatic ring	-28.7	-28.3
O=[N+]([O-])c1nc2ccccc2[nH]1 + nitric acid (O[N+](=O)[O-]) ⇌ O=[N+]([O-])c1nc2cccc([N+](=O)[O-])c2[nH]1 + water (O)	nitration of the aromatic ring with nitric acid	-30.6	-29.0
O=[N+]([O-])c1nc2ccccc2[nH]1 + chlorine (ClCl) ⇌ O=[N+]([O-])c1nc2ccc(Cl)cc2[nH]1 + hydrogen chloride (Cl)	chlorination of the aromatic ring	-28.4	-27.9
OCc1ccc2nc(-c3ccccc3)[nH]c2c1 ⇌ O=Cc1ccc2nc(-c3ccccc3)[nH]c2c1 + hydrogen ([H][H])	loss of hydrogen from the alcohol	12.3	4.1
OCc1ccc2nc(-c3ccccc3)[nH]c2c1 + chlorine (ClCl) ⇌ OCc1ccc2nc(-c3ccccc3Cl)[nH]c2c1 + hydrogen chloride (Cl)	chlorination of the aromatic ring	-28.4	-27.4
OCc1ccc2nc(-c3ccccc3)[nH]c2c1 + nitric acid (O[N+](=O)[O-]) ⇌ O=[N+]([O-])c1cccc(-c2nc3ccc(CO)cc3[nH]2)c1 + water (O)	nitration of the aromatic ring with nitric acid	-30.2	-28.6
OCc1ccc2nc(-c3ccccc3)[nH]c2c1 + nitric acid (O[N+](=O)[O-]) ⇌ O=[N+]([O-])c1cc2nc(-c3ccccc3)[nH]c2cc1CO + water (O)	nitration of the aromatic ring with nitric acid	-30.4	-28.0
OCc1ccc2nc(-c3ccccc3)[nH]c2c1 + chlorine (ClCl) ⇌ OC(Cl)c1ccc2nc(-c3ccccc3)[nH]c2c1 + hydrogen chloride (Cl)	chlorination of a saturated carbon	-33.5	-32.4
OCc1ccc2nc(-c3ccccc3)[nH]c2c1 + chlorine (ClCl) ⇌ OCc1ccc2nc(-c3ccc(Cl)cc3)[nH]c2c1 + hydrogen chloride (Cl)	chlorination of the aromatic ring	-29.4	-28.7
OCc1ccc2nc(-c3ccccc3)[nH]c2c1 + methane (C) ⇌ methanol (CO) + Cc1ccc2nc(-c3ccccc3)[nH]c2c1	exchange of groups with methane	4.9	2.4
OCc1ccc2nc(C(F)(F)F)[nH]c2c1 ⇌ O=Cc1ccc2nc(C(F)(F)F)[nH]c2c1 + hydrogen ([H][H])	loss of hydrogen from the alcohol	13.6	5.4
OCc1ccc2nc(C(F)(F)F)[nH]c2c1 + chlorine (ClCl) ⇌ OCc1cc2[nH]c(C(F)(F)F)nc2cc1Cl + hydrogen chloride (Cl)	chlorination of the aromatic ring	-29.1	-28.3
OCc1ccc2nc(C(F)(F)F)[nH]c2c1 + methane (C) ⇌ Cc1nc2ccc(CO)cc2[nH]1 + fluoroform (FC(F)F)	exchange of groups with methane	-1.4	-3.7
OCc1ccc2nc(C(F)(F)F)[nH]c2c1 + chlorine (ClCl) ⇌ OCc1ccc2nc(C(F)(F)F)[nH]c2c1Cl + hydrogen chloride (Cl)	chlorination of the aromatic ring	-28.7	-28.0
OCc1ccc2nc(C(F)(F)F)[nH]c2c1 + nitric acid (O[N+](=O)[O-]) ⇌ O=[N+]([O-])c1cc2nc(C(F)(F)F)[nH]c2cc1CO + water (O)	nitration of the aromatic ring with nitric acid	-28.6	-26.2
OCc1ccc2nc(C(F)(F)F)[nH]c2c1 + nitric acid (O[N+](=O)[O-]) ⇌ O=[N+]([O-])c1cc(CO)cc2[nH]c(C(F)(F)F)nc12 + water (O)	nitration of the aromatic ring with nitric acid	-24.6	-23.3
OCc1ccc2nc(C(F)(F)F)[nH]c2c1 + methane (C) ⇌ methanol (CO) + Cc1ccc2nc(C(F)(F)F)[nH]c2c1	exchange of groups with methane	4.8	2.3
OCc1ccc2nc(C(F)(F)F)[nH]c2c1 + chlorine (ClCl) ⇌ OC(Cl)c1ccc2nc(C(F)(F)F)[nH]c2c1 + hydrogen chloride (Cl)	chlorination of a saturated carbon	-33.0	-32.0
OCc1ccc2nc(C3CC3)[nH]c2c1 + chlorine (ClCl) ⇌ OCc1cc2[nH]c(C3CC3)nc2cc1Cl + hydrogen chloride (Cl)	chlorination of the aromatic ring	-29.3	-28.6
OCc1ccc2nc(C3CC3)[nH]c2c1 + hydrogen ([H][H]) ⇌ CCCc1nc2ccc(CO)cc2[nH]1	opening of the three-membered ring with hydrogen	-34.9	-27.2
OCc1ccc2nc(C3CC3)[nH]c2c1 + chlorine (ClCl) ⇌ OCc1ccc2nc(C3CC3Cl)[nH]c2c1 + hydrogen chloride (Cl)	chlorination of a saturated carbon	-28.0	-27.4
OCc1ccc2nc(C3CC3)[nH]c2c1 ⇌ O=Cc1ccc2nc(C3CC3)[nH]c2c1 + hydrogen ([H][H])	loss of hydrogen from the alcohol	12.1	3.9
OCc1ccc2nc(C3CC3)[nH]c2c1 + nitric acid (O[N+](=O)[O-]) ⇌ O=[N+]([O-])c1c(CO)ccc2nc(C3CC3)[nH]c12 + water (O)	nitration of the aromatic ring with nitric acid	-32.5	-29.9
OCc1ccc2nc(C3CC3)[nH]c2c1 + chlorine (ClCl) ⇌ OCc1ccc2nc(C3CC3)[nH]c2c1Cl + hydrogen chloride (Cl)	chlorination of the aromatic ring	-29.5	-28.9
OCc1ccc2nc(C3CC3)[nH]c2c1 + nitric acid (O[N+](=O)[O-]) ⇌ O=[N+]([O-])c1cc2nc(C3CC3)[nH]c2cc1CO + water (O)	nitration of the aromatic ring with nitric acid	-30.7	-28.4
OCc1ccc2nc(C3CC3)[nH]c2c1 + chlorine (ClCl) ⇌ OCc1ccc2nc(C3(Cl)CC3)[nH]c2c1 + hydrogen chloride (Cl)	chlorination of a saturated carbon	-28.8	-27.9
OCc1ccc2nc(CO)[nH]c2c1 + chlorine (ClCl) ⇌ OCc1nc2ccc(CO)c(Cl)c2[nH]1 + hydrogen chloride (Cl)	chlorination of the aromatic ring	-29.8	-29.2
OCc1ccc2nc(CO)[nH]c2c1 + nitric acid (O[N+](=O)[O-]) ⇌ O=[N+]([O-])c1c(CO)ccc2nc(CO)[nH]c12 + water (O)	nitration of the aromatic ring with nitric acid	-31.5	-28.9
OCc1ccc2nc(CO)[nH]c2c1 + methane (C) ⇌ methanol (CO) + Cc1nc2ccc(CO)cc2[nH]1	exchange of groups with methane	4.5	2.2
OCc1ccc2nc(CO)[nH]c2c1 ⇌ O=Cc1ccc2nc(CO)[nH]c2c1 + hydrogen ([H][H])	loss of hydrogen from the alcohol	12.4	3.9
OCc1ccc2nc(CO)[nH]c2c1 + chlorine (ClCl) ⇌ OCc1ccc2nc(C(O)Cl)[nH]c2c1 + hydrogen chloride (Cl)	chlorination of a saturated carbon	-33.1	-32.0
OCc1ccc2nc(CO)[nH]c2c1 + chlorine (ClCl) ⇌ OCc1nc2cc(Cl)c(CO)cc2[nH]1 + hydrogen chloride (Cl)	chlorination of the aromatic ring	-29.6	-28.9
OCc1ccc2nc(CO)[nH]c2c1 + nitric acid (O[N+](=O)[O-]) ⇌ O=[N+]([O-])c1cc(CO)cc2[nH]c(CO)nc12 + water (O)	nitration of the aromatic ring with nitric acid	-26.5	-25.3
OCc1ccc2nc(CO)[nH]c2c1 ⇌ O=Cc1nc2ccc(CO)cc2[nH]1 + hydrogen ([H][H])	loss of hydrogen from the alcohol	15.6	7.3
OCc1ccc2nc(Cc3ccccc3)[nH]c2c1 + methane (C) ⇌ toluene (Cc1ccccc1) + Cc1nc2ccc(CO)cc2[nH]1	exchange of groups with methane	3.1	-0.7
OCc1ccc2nc(Cc3ccccc3)[nH]c2c1 ⇌ O=Cc1ccc2nc(Cc3ccccc3)[nH]c2c1 + hydrogen ([H][H])	loss of hydrogen from the alcohol	12.2	4.0
OCc1ccc2nc(Cc3ccccc3)[nH]c2c1 + chlorine (ClCl) ⇌ OCc1cc2[nH]c(Cc3ccccc3)nc2cc1Cl + hydrogen chloride (Cl)	chlorination of the aromatic ring	-29.7	-28.6
OCc1ccc2nc(Cc3ccccc3)[nH]c2c1 + chlorine (ClCl) ⇌ OC(Cl)c1ccc2nc(Cc3ccccc3)[nH]c2c1 + hydrogen chloride (Cl)	chlorination of a saturated carbon	-33.5	-32.4
OCc1ccc2nc(Cc3ccccc3)[nH]c2c1 + chlorine (ClCl) ⇌ OCc1ccc2nc(Cc3ccc(Cl)cc3)[nH]c2c1 + hydrogen chloride (Cl)	chlorination of the aromatic ring	-29.0	-28.3
OCc1ccc2nc(Cc3ccccc3)[nH]c2c1 + chlorine (ClCl) ⇌ OCc1ccc2nc(C(Cl)c3ccccc3)[nH]c2c1 + hydrogen chloride (Cl)	chlorination of a saturated carbon	-26.4	-25.7
OCc1ccc2nc(Cc3ccccc3)[nH]c2c1 + methane (C) ⇌ methanol (CO) + Cc1ccc2nc(Cc3ccccc3)[nH]c2c1	exchange of groups with methane	5.1	2.6
OCc1ccc2nc(Cc3ccccc3)[nH]c2c1 + nitric acid (O[N+](=O)[O-]) ⇌ O=[N+]([O-])c1ccc(Cc2nc3ccc(CO)cc3[nH]2)cc1 + water (O)	nitration of the aromatic ring with nitric acid	-30.0	-28.2
OCc1ccc2nc(Cl)[nH]c2c1 + chlorine (ClCl) ⇌ OCc1cc2[nH]c(Cl)nc2cc1Cl + hydrogen chloride (Cl)	chlorination of the aromatic ring	-29.0	-28.1
OCc1ccc2nc(Cl)[nH]c2c1 + nitric acid (O[N+](=O)[O-]) ⇌ O=[N+]([O-])c1c(CO)ccc2nc(Cl)[nH]c12 + water (O)	nitration of the aromatic ring with nitric acid	-31.0	-28.4
OCc1ccc2nc(Cl)[nH]c2c1 + chlorine (ClCl) ⇌ OCc1cc(Cl)c2nc(Cl)[nH]c2c1 + hydrogen chloride (Cl)	chlorination of the aromatic ring	-27.9	-27.4
OCc1ccc2nc(Cl)[nH]c2c1 + methane (C) ⇌ methanol (CO) + Cc1ccc2nc(Cl)[nH]c2c1	exchange of groups with methane	5.0	2.6
OCc1ccc2nc(Cl)[nH]c2c1 + nitric acid (O[N+](=O)[O-]) ⇌ O=[N+]([O-])c1cc(CO)cc2[nH]c(Cl)nc12 + water (O)	nitration of the aromatic ring with nitric acid	-25.1	-23.7
OCc1ccc2nc(Cl)[nH]c2c1 + chlorine (ClCl) ⇌ OC(Cl)c1ccc2nc(Cl)[nH]c2c1 + hydrogen chloride (Cl)	chlorination of a saturated carbon	-33.2	-32.3
OCc1ccc2nc(Cl)[nH]c2c1 ⇌ O=Cc1ccc2nc(Cl)[nH]c2c1 + hydrogen ([H][H])	loss of hydrogen from the alcohol	13.0	4.8
OCc1ccc2nc(F)[nH]c2c1 + nitric acid (O[N+](=O)[O-]) ⇌ O=[N+]([O-])c1c(CO)ccc2nc(F)[nH]c12 + water (O)	nitration of the aromatic ring with nitric acid	-31.0	-28.4
OCc1ccc2nc(F)[nH]c2c1 + chlorine (ClCl) ⇌ OCc1cc2[nH]c(F)nc2cc1Cl + hydrogen chloride (Cl)	chlorination of the aromatic ring	-29.0	-28.1
OCc1ccc2nc(F)[nH]c2c1 + chlorine (ClCl) ⇌ OC(Cl)c1ccc2nc(F)[nH]c2c1 + hydrogen chloride (Cl)	chlorination of a saturated carbon	-33.2	-32.3
OCc1ccc2nc(F)[nH]c2c1 ⇌ O=Cc1ccc2nc(F)[nH]c2c1 + hydrogen ([H][H])	loss of hydrogen from the alcohol	12.9	4.6
OCc1ccc2nc(F)[nH]c2c1 + nitric acid (O[N+](=O)[O-]) ⇌ O=[N+]([O-])c1cc2nc(F)[nH]c2cc1CO + water (O)	nitration of the aromatic ring with nitric acid	-29.3	-27.1
OCc1ccc2nc(F)[nH]c2c1 + methane (C) ⇌ methanol (CO) + Cc1ccc2nc(F)[nH]c2c1	exchange of groups with methane	5.1	2.6
OCc1ccc2nc(F)[nH]c2c1 + chlorine (ClCl) ⇌ OCc1ccc2nc(F)[nH]c2c1Cl + hydrogen chloride (Cl)	chlorination of the aromatic ring	-28.9	-28.2
OCc1ccc2nc[nH]c2c1 + chlorine (ClCl) ⇌ OCc1ccc2nc[nH]c2c1Cl + hydrogen chloride (Cl)	chlorination of the aromatic ring	-29.5	-28.8
OCc1ccc2nc[nH]c2c1 + nitric acid (O[N+](=O)[O-]) ⇌ O=[N+]([O-])c1nc2ccc(CO)cc2[nH]1 + water (O)	nitration of the aromatic ring with nitric acid	-25.9	-24.4
OCc1ccc2nc[nH]c2c1 ⇌ O=Cc1ccc2nc[nH]c2c1 + hydrogen ([H][H])	loss of hydrogen from the alcohol	12.5	4.4
OCc1ccc2nc[nH]c2c1 + chlorine (ClCl) ⇌ OC(Cl)c1ccc2nc[nH]c2c1 + hydrogen chloride (Cl)	chlorination of a saturated carbon	-33.5	-32.6
OCc1ccc2nc[nH]c2c1 + chlorine (ClCl) ⇌ OCc1cc2[nH]cnc2cc1Cl + hydrogen chloride (Cl)	chlorination of the aromatic ring	-29.6	-28.5
OCc1ccc2nc[nH]c2c1 + nitric acid (O[N+](=O)[O-]) ⇌ O=[N+]([O-])c1cc(CO)cc2[nH]cnc12 + water (O)	nitration of the aromatic ring with nitric acid	-25.9	-24.4
OCc1ccc2nc[nH]c2c1 + methane (C) ⇌ methanol (CO) + Cc1ccc2nc[nH]c2c1	exchange of groups with methane	4.9	2.6
OCc1nc2ccc(Br)cc2[nH]1 + chlorine (ClCl) ⇌ OCc1nc2ccc(Br)c(Cl)c2[nH]1 + hydrogen chloride (Cl)	chlorination of the aromatic ring	-27.9	-27.3
OCc1nc2ccc(Br)cc2[nH]1 + nitric acid (O[N+](=O)[O-]) ⇌ O=[N+]([O-])c1cc(Br)cc2[nH]c(CO)nc12 + water (O)	nitration of the aromatic ring with nitric acid	-25.1	-24.0
OCc1nc2ccc(Br)cc2[nH]1 + nitric acid (O[N+](=O)[O-]) ⇌ O=[N+]([O-])c1cc2nc(CO)[nH]c2cc1Br + water (O)	nitration of the aromatic ring with nitric acid	-23.5	-22.1
OCc1nc2ccc(Br)cc2[nH]1 + hydrogen chloride (Cl) ⇌ OCc1nc2ccc(Cl)cc2[nH]1 + hydrogen bromide (Br)	exchange of bromine for chlorine	1.1	1.1
OCc1nc2ccc(Br)cc2[nH]1 + chlorine (ClCl) ⇌ OC(Cl)c1nc2ccc(Br)cc2[nH]1 + hydrogen chloride (Cl)	chlorination of a saturated carbon	-32.6	-31.6
OCc1nc2ccc(Br)cc2[nH]1 + chlorine (ClCl) ⇌ OCc1nc2cc(Cl)c(Br)cc2[nH]1 + hydrogen chloride (Cl)	chlorination of the aromatic ring	-26.7	-26.4
OCc1nc2ccc(Br)cc2[nH]1 + methane (C) ⇌ methanol (CO) + Cc1nc2ccc(Br)cc2[nH]1	exchange of groups with methane	4.4	2.1
OCc1nc2ccc(Br)cc2[nH]1 ⇌ O=Cc1nc2ccc(Br)cc2[nH]1 + hydrogen ([H][H])	loss of hydrogen from the alcohol	16.0	7.8